Computed reaction thermochemistry (gas phase, 298.15 K, machine-learned potential, ±0.03 eV):

reaction: type, reaction enthalpy (eV)
- NC(CC1CC1)CC1CC1 + ClCl (chlorine) = NC(Cl)(CC1CC1)CC1CC1 + Cl (hydrogen chloride): chlorination of a saturated carbon, -1.649
- NC(CC1CC1)CC1CC1 + [H][H] (hydrogen) = CCCCC(N)CC1CC1: opening of the three-membered ring with hydrogen, -1.484
- NC(CC1CC1)CC1CC1 + C (methane) = CCC1CC1 (ethylcyclopropane) + NCCC1CC1: exchange of groups with methane, 0.288
- NC(CC1CC1)CC1CC1 + C (methane) = CC(N)CC1CC1 + CC1CC1 (methylcyclopropane): exchange of groups with methane, 0.139
- CSC1CCC(=O)C(CO)C1 + ClCl (chlorine) = CSC1CCC(=O)C(Cl)(CO)C1 + Cl (hydrogen chloride): chlorination of a saturated carbon, -1.268
- CSC1CCC(=O)C(CO)C1 + CO (methanol) = COC1(O)CCC(SC)CC1CO: addition of methanol to the carbonyl group, -0.429
- CSC1CCC(=O)C(CO)C1 + O (water) = CSC1CCC(O)(O)C(CO)C1: hydration of the carbonyl group, -0.305
- CSC1CCC(=O)C(CO)C1 + ClCl (chlorine) = CSC1(Cl)CCC(=O)C(CO)C1 + Cl (hydrogen chloride): chlorination of a saturated carbon, -1.367
- CC(=O)NC(NC(=O)c1ccccc1)C(=O)O + ClCl (chlorine) = CC(=O)NC(Cl)(NC(=O)c1ccccc1)C(=O)O + Cl (hydrogen chloride): chlorination of a saturated carbon, -1.003
- CC(=O)NC(NC(=O)c1ccccc1)C(=O)O = CC(=O)NCNC(=O)c1ccccc1 + O=C=O (carbon dioxide): loss of carbon dioxide, -0.280
- CC(=O)NC(NC(=O)c1ccccc1)C(=O)O + O (water) = CC(=O)NC(N)C(=O)O + O=C(O)c1ccccc1 (benzoic acid): hydrolysis of the C(=O)-N bond, 0.166
- CC(=O)NC(NC(=O)c1ccccc1)C(=O)O + ClCl (chlorine) = CC(=O)NC(NC(=O)c1cccc(Cl)c1)C(=O)O + Cl (hydrogen chloride): chlorination of the aromatic ring, -1.208
- NCc1cccc(C=CCO)c1 + ClCl (chlorine) = NCc1cc(C=CCO)ccc1Cl + Cl (hydrogen chloride): chlorination of the aromatic ring, -1.305
- NCc1cccc(C=CCO)c1 + Br (hydrogen bromide) = NCc1cccc(C(Br)CCO)c1: addition of hydrogen bromide to the C=C bond, -0.663
- NCc1cccc(C=CCO)c1 + Cl (hydrogen chloride) = NCc1cccc(CC(Cl)CO)c1: addition of hydrogen chloride to the C=C bond, -0.675
- NCc1cccc(C=CCO)c1 + ClCl (chlorine) = NCc1cccc(C=CCO)c1Cl + Cl (hydrogen chloride): chlorination of the aromatic ring, -1.259
- CSc1cccc(CCN)c1 + ClCl (chlorine) = CSc1cccc(C(Cl)CN)c1 + Cl (hydrogen chloride): chlorination of a saturated carbon, -1.311
- CSc1cccc(CCN)c1 + O[N+](=O)[O-] (nitric acid) = CSc1cccc(CCN)c1[N+](=O)[O-] + O (water): nitration of the aromatic ring with nitric acid, -1.106
- CSc1cccc(CCN)c1 + O[N+](=O)[O-] (nitric acid) = CSc1ccc([N+](=O)[O-])c(CCN)c1 + O (water): nitration of the aromatic ring with nitric acid, -1.250
- CSc1cccc(CCN)c1 + ClCl (chlorine) = CSc1ccc(Cl)c(CCN)c1 + Cl (hydrogen chloride): chlorination of the aromatic ring, -1.287
- NCC=C=COc1ccccc1 + Br (hydrogen bromide) = NCC=C(Br)COc1ccccc1: addition of hydrogen bromide to the C=C bond, -1.218
- NCC=C=COc1ccccc1 + C (methane) = CC=C=COc1ccccc1 + CN (methylamine): exchange of groups with methane, 0.225
- NCC=C=COc1ccccc1 + [H][H] (hydrogen) = NCCC=COc1ccccc1: hydrogenation of the C=C bond, -1.880
- NCC=C=COc1ccccc1 + Cl (hydrogen chloride) = NCC=CC(Cl)Oc1ccccc1: addition of hydrogen chloride to the C=C bond, -1.252